Calculated conformers (gas phase, atoms numbered as in the SMILES, hydrogens last, ±0.1 kcal/mol)

CC(C)[C@H]1N[C@@H]1S(C)(=O)=O:

conformer	shape	energy above the lowest (kcal/mol)
1	C1-C2-C4-N5 -156°; N5-C6-S7-C8 84°	0.00
2	C1-C2-C4-N5 -155°; N5-C6-S7-C8 -143°	0.74
3	C1-C2-C4-N5 -38°; N5-C6-S7-C8 84°	0.75
4	C1-C2-C4-N5 -38°; N5-C6-S7-C8 -142°	1.48
5	C1-C2-C4-N5 78°; N5-C6-S7-C8 -142°	1.71

CN(C)c1cnc(C(N)=O)cn1:

conformer	shape	energy above the lowest (kcal/mol)
1	C1-N2-C4-C5 -12°; N6-C7-C8-N9 -1°; C7-C8-N9-H20 0°	0.00
2	C1-N2-C4-C5 -12°; N6-C7-C8-N9 154°; C7-C8-N9-H20 -173°	7.81

CC(=O)[C@H]1CCC[C@@H](CN)N1:

conformer	shape	energy above the lowest (kcal/mol)
1	C1-C2-C4-C5 -93°; C7-C8-C9-N10 -179°; C8-C9-N10-H25 77°; C2 on C4 equatorial; C9 on C8 equatorial	0.00
2	C1-C2-C4-C5 88°; C7-C8-C9-N10 -171°; C8-C9-N10-H25 -172°; C2 on C4 equatorial; C9 on C8 equatorial	0.96
3	C1-C2-C4-C5 42°; C7-C8-C9-N10 60°; C8-C9-N10-H25 -71°; C2 on C4 equatorial; C9 on C8 equatorial	1.21
4	C1-C2-C4-C5 -168°; C7-C8-C9-N10 64°; C8-C9-N10-H25 159°; C2 on C4 equatorial; C9 on C8 equatorial	1.63
5	C1-C2-C4-C5 41°; C7-C8-C9-N10 -64°; C8-C9-N10-H25 -57°; C2 on C4 equatorial; C9 on C8 equatorial	1.71

COC(=O)[C@H](O)C1CC1:

conformer	shape	energy above the lowest (kcal/mol)
1	C1-O2-C3-O4 1°; O2-C3-C5-O6 -174°; C3-C5-O6-H14 -6°; C3-C5-C7-C8 81°; hydrogen bond O6-H···O4 2.04 Å	0.00
2	C1-O2-C3-O4 1°; O2-C3-C5-O6 -169°; C3-C5-O6-H14 -10°; C3-C5-C7-C8 -89°; hydrogen bond O6-H···O4 2.06 Å	0.98
3	C1-O2-C3-O4 1°; O2-C3-C5-O6 -150°; C3-C5-O6-H14 -39°; C3-C5-C7-C8 -33°	2.01
4	C1-O2-C3-O4 0°; O2-C3-C5-O6 18°; C3-C5-O6-H14 -24°; C3-C5-C7-C8 86°	2.62

c1ccc2c(c1)CCCCOC2:

conformer	shape	energy above the lowest (kcal/mol)
1	differs in other angles	0.00
2	differs in other angles	3.17
3	differs in other angles	3.94

C=C[C@H](S/C=C/CO)B(O)O:

conformer	shape	energy above the lowest (kcal/mol)
1	C1-C2-C3-S4 -113°; C2-C3-S4-C5 70°; C3-S4-C5-C6 -145°; C5-C6-C7-O8 -121°; C6-C7-O8-H20 55°	0.00
2	C1-C2-C3-S4 -126°; C2-C3-S4-C5 73°; C3-S4-C5-C6 -141°; C5-C6-C7-O8 -2°; C6-C7-O8-H20 -179°	1.11
3	C1-C2-C3-S4 -126°; C2-C3-S4-C5 71°; C3-S4-C5-C6 146°; C5-C6-C7-O8 125°; C6-C7-O8-H20 169°	1.49
4	C1-C2-C3-S4 -131°; C2-C3-S4-C5 -73°; C3-S4-C5-C6 -149°; C5-C6-C7-O8 0°; C6-C7-O8-H20 -176°	1.98
5	C1-C2-C3-S4 -116°; C2-C3-S4-C5 -58°; C3-S4-C5-C6 144°; C5-C6-C7-O8 8°; C6-C7-O8-H20 61°	4.79